Computed bond lengths and angles (isolated molecules, atoms numbered as in the SMILES, hydrogens last)

O=S(=O)(N[C@@H]1CCCC[C@@H]2CCS[C@@H]21)c1ccoc1

bond     length (Å)
O1=S2    1.426
S2=O3    1.425
S2-N4    1.636
N4-C5    1.469
C5-C6    1.529
C6-C7    1.521
C7-C8    1.524
C8-C9    1.526
C9-C10   1.527
C10-C11  1.528
C11-C12  1.516
C12-S13  1.813
S13-C14  1.837
S2-C15   1.738
C15:C16  1.434
C16:C17  1.352
C17:O18  1.364
O18:C19  1.350
C14-C5   1.534
C19:C15  1.357
C14-C10  1.552
N4-H20   1.017
C5-H21   1.099
C6-H22   1.090
C6-H23   1.094
C7-H24   1.092
C7-H25   1.091
C8-H26   1.095
C8-H27   1.091
C9-H28   1.092
C9-H29   1.092
C10-H30  1.095
C11-H31  1.092
C11-H32  1.091
C12-H33  1.088
C12-H34  1.089
C14-H35  1.090
C16-H36  1.075
C17-H37  1.074
C19-H38  1.074

angle      value (degrees)
O1-S2-O3   121.7
O1-S2-N4   108.4
O1-S2-C15  106.5
O3-S2-N4   105.2
O3-S2-C15  108.4
N4-S2-C15  105.6
S2-N4-C5   120.8
N4-C5-C6   114.1
N4-C5-C14  108.4
C6-C5-C14  113.2
C5-C6-C7   117.6
C6-C7-C8   115.3
C7-C8-C9   113.1
C8-C9-C10  115.9

O=S(=O)(N[C@@H]1CCCC[C@H]2CCS[C@H]21)c1ccoc1

bond     length (Å)
O1=S2    1.427
S2=O3    1.424
S2-N4    1.630
N4-C5    1.473
C5-C6    1.530
C6-C7    1.527
C7-C8    1.526
C8-C9    1.528
C9-C10   1.532
C10-C11  1.528
C11-C12  1.522
C12-S13  1.821
S13-C14  1.840
S2-C15   1.737
C15:C16  1.433
C16:C17  1.352
C17:O18  1.365
O18:C19  1.350
C14-C5   1.524
C19:C15  1.357
C14-C10  1.534
N4-H20   1.011
C5-H21   1.095
C6-H22   1.094
C6-H23   1.088
C7-H24   1.091
C7-H25   1.094
C8-H26   1.094
C8-H27   1.092
C9-H28   1.094
C9-H29   1.093
C10-H30  1.093
C11-H31  1.091
C11-H32  1.091
C12-H33  1.087
C12-H34  1.089
C14-H35  1.094
C16-H36  1.075
C17-H37  1.074
C19-H38  1.074

angle      value (degrees)
O1-S2-O3   122.7
O1-S2-N4   106.8
O1-S2-C15  106.4
O3-S2-N4   105.9
O3-S2-C15  107.8
N4-S2-C15  106.3
S2-N4-C5   119.3
N4-C5-C6   111.0
N4-C5-C14  107.1
C6-C5-C14  114.0
C5-C6-C7   112.1
C6-C7-C8   116.2
C7-C8-C9   115.7
C8-C9-C10  112.8

CS[C@@H](CO)COC(C)=O

bond    length (Å)
C1-S2   1.800
S2-C3   1.812
C3-C4   1.529
C4-O5   1.408
C3-C6   1.519
C6-O7   1.437
O7-C8   1.337
C8-C9   1.497
C8=O10  1.210
C1-H11  1.088
C1-H12  1.087
C1-H13  1.088
C3-H14  1.093
C4-H15  1.095
C4-H16  1.088
O5-H17  0.965
C6-H18  1.087
C6-H19  1.089
C9-H20  1.084
C9-H21  1.087
C9-H22  1.088

angle      value (degrees)
C1-S2-C3   99.9
S2-C3-C4   107.6
S2-C3-C6   113.5
C4-C3-C6   113.3
C3-C4-O5   111.9
C3-C6-O7   112.7
C6-O7-C8   117.7
O7-C8-C9   111.0
O7-C8-O10  124.3
C9-C8-O10  124.7

C=C(C)[C@@H](O)C(=O)CC1CCC1

bond     length (Å)
C1=C2    1.333
C2-C3    1.497
C2-C4    1.510
C4-O5    1.402
C4-C6    1.530
C6=O7    1.214
C6-C8    1.504
C8-C9    1.509
C9-C10   1.544
C10-C11  1.545
C11-C12  1.545
C12-C9   1.544
C1-H13   1.082
C1-H14   1.081
C3-H15   1.087
C3-H16   1.093
C3-H17   1.089
C4-H18   1.097
O5-H19   0.968
C8-H20   1.095
C8-H21   1.095
C9-H22   1.090
C10-H23  1.091
C10-H24  1.088
C11-H25  1.089
C11-H26  1.087
C12-H27  1.092
C12-H28  1.086

angle       value (degrees)
C1-C2-C3    123.5
C1-C2-C4    120.6
C3-C2-C4    115.9
C2-C4-O5    111.1
C2-C4-C6    110.7
O5-C4-C6    109.4
C4-C6-O7    118.9
C4-C6-C8    118.2
O7-C6-C8    122.9
C6-C8-C9    113.3
C8-C9-C10   118.4
C8-C9-C12   119.1
C10-C9-C12  88.2
C9-C10-C11  88.1